Relaxed molecules: calculated positions (pm); atoms in the order of the SMILES, hydrogens last

| atom | x (pm) | y (pm) | z (pm) |
| --- | --- | --- | --- |
| C1 | -294.6 | 351.6 | -54.5 |
| C2 | -214.9 | 224.7 | -43.5 |
| C3 | -78.1 | 227.4 | -16.5 |
| C4 | -4.6 | 110.3 | -4.0 |
| C5 | -65.6 | -14.8 | -18.0 |
| C6 | 6.0 | -141.6 | -5.9 |
| C7 | 136.6 | -158.4 | 22.7 |
| C8 | 199.7 | -287.9 | 32.1 |
| C9 | 329.5 | -309.2 | 61.7 |
| N10 | 426.6 | -212.2 | 82.9 |
| C11 | -202.8 | -17.0 | -45.6 |
| C12 | -276.0 | 100.2 | -58.2 |
| H13 | -229.4 | 437.6 | -68.5 |
| H14 | -363.8 | 347.4 | -138.5 |
| H15 | -353.4 | 368.6 | 35.7 |
| H16 | -28.2 | 322.8 | -5.4 |
| H17 | 101.4 | 117.1 | 16.4 |
| H18 | -54.1 | -230.5 | -21.9 |
| H19 | 198.2 | -70.5 | 38.5 |
| H20 | 138.5 | -375.0 | 13.3 |
| H21 | 367.3 | -410.5 | 64.5 |
| H22 | 503.4 | -241.5 | 140.6 |
| H23 | 392.8 | -121.2 | 109.2 |
| H24 | -252.3 | -112.5 | -57.4 |
| H25 | -381.9 | 95.0 | -79.8 |

Bonds of each atom but hydrogen, with their lengths:
C1: C2 150.3, H13 108.8, H14 108.9, H15 109.0
C2: C1 150.3, C3 139.5, C12 139.5
C3: C2 139.5, C4 138.8, H16 108.2
C4: C3 138.8, C5 139.9, H17 108.2
C5: C4 139.9, C6 146.1, C11 140.0
C6: C5 146.1, C7 134.7, H18 108.5
C7: C6 134.7, C8 144.4, H19 108.5
C8: C7 144.4, C9 134.8, H20 108.1
C9: C8 134.8, N10 138.9, H21 108.2
N10: C9 138.9, H22 100.4, H23 100.6
C11: C5 140.0, C12 138.8, H24 108.2
C12: C2 139.5, C11 138.8, H25 108.2

Double bonds: C6=C7, C8=C9
Aromatic bonds: C2:C3, C2:C12, C3:C4, C4:C5, C5:C11, C11:C12

C6=C7 E: C5 and C8 on opposite sides
C8=C9 Z: C7 and N10 on the same side

SMILES: Cc1ccc(/C=C/C=C\N)cc1

| atom | x (pm) | y (pm) | z (pm) |
| --- | --- | --- | --- |
| C1 | -264.6 | -151.0 | -280.5 |
| C2 | -232.0 | -10.6 | -239.4 |
| O3 | -312.0 | 82.7 | -246.3 |
| N4 | -108.8 | 16.1 | -192.7 |
| C5 | -84.0 | 147.8 | -148.6 |
| C6 | -179.7 | 240.2 | -156.3 |
| O7 | -238.5 | 340.9 | -150.8 |
| C8 | 52.0 | 180.3 | -94.3 |
| C9 | 90.5 | 90.6 | 21.3 |
| C10 | 208.9 | 17.6 | 18.3 |
| C11 | 244.1 | -65.6 | 124.4 |
| C12 | 160.0 | -75.3 | 234.2 |
| C13 | 193.2 | -167.2 | 348.0 |
| F14 | 170.6 | -109.3 | 466.5 |
| F15 | 320.9 | -206.1 | 346.2 |
| F16 | 118.3 | -278.5 | 344.8 |
| C17 | 41.0 | -2.9 | 238.5 |
| C18 | 6.6 | 79.1 | 132.4 |
| H19 | -347.3 | -187.1 | -219.8 |
| H20 | -179.6 | -218.1 | -269.7 |
| H21 | -297.0 | -150.4 | -384.3 |
| H22 | -43.1 | -56.6 | -170.3 |
| H23 | 52.1 | 284.4 | -62.1 |
| H24 | 127.4 | 171.3 | -173.0 |
| H25 | 274.6 | 25.8 | -67.2 |
| H26 | 336.2 | -121.8 | 121.5 |
| H27 | -23.8 | -10.9 | 324.6 |
| H28 | -86.3 | 134.5 | 134.5 |

Bonds of each atom but hydrogen, with their lengths:
C1: C2 149.9, H19 108.8, H20 108.8, H21 108.7
C2: C1 149.9, O3 123.1, N4 134.4
O3: C2 123.1
N4: C2 134.4, C5 141.1, H22 100.5
C5: N4 141.1, C6 133.2, C8 150.0
C6: C5 133.2, O7 116.7
O7: C6 116.7
C8: C5 150.0, C9 151.3, H23 109.0, H24 109.4
C9: C8 151.3, C10 139.1, C18 139.7
C10: C9 139.1, C11 139.4, H25 108.1
C11: C10 139.4, C12 138.6, H26 107.9
C12: C11 138.6, C13 150.0, C17 139.4
C13: C12 150.0, F14 133.8, F15 133.5, F16 134.2
F14: C13 133.8
F15: C13 133.5
F16: C13 134.2
C17: C12 139.4, C18 138.4, H27 108.1
C18: C9 139.7, C17 138.4, H28 108.2

Double bonds: C2=O3, C5=C6, C6=O7
Aromatic bonds: C9:C10, C9:C18, C10:C11, C11:C12, C12:C17, C17:C18

SMILES: CC(=O)NC(=C=O)Cc1ccc(C(F)(F)F)cc1